**Computed conformers (isolated molecules, atoms numbered as in the SMILES, hydrogens last, ±0.1 kcal/mol)**

c1cnc2cc(CS[C@]34CCCC[C@]35SCC[C@@H]5NN4)ccc2n1:

conformer: shape, ΔE (kcal/mol)
1: C5-C6-C7-S8 -123°; C6-C7-S8-C9 76°; C7-S8-C9-C10 -77°, 0.00
2: C5-C6-C7-S8 -120°; C6-C7-S8-C9 67°; C7-S8-C9-C10 -97°; S8 on C9 axial; N20 on C9 equatorial; S15 on C14 equatorial; C18 on C14 axial, 3.04
3: C5-C6-C7-S8 -124°; C6-C7-S8-C9 82°; C7-S8-C9-C10 -142°; S8 on C9 axial; N20 on C9 equatorial; S15 on C14 equatorial; C18 on C14 axial, 3.37
4: C5-C6-C7-S8 -126°; C6-C7-S8-C9 61°; C7-S8-C9-C10 -160°; S8 on C9 axial; N20 on C9 equatorial; S15 on C14 equatorial; C18 on C14 axial, 4.57
5: C5-C6-C7-S8 -104°; C6-C7-S8-C9 -172°; C7-S8-C9-C10 -149°, 4.80

c1cnc2cc(CS[C@]34CCCC[C@@]35SCC[C@H]5NN4)ccc2n1:

1: C5-C6-C7-S8 -119°; C6-C7-S8-C9 69°; C7-S8-C9-C10 -84°; S8 on C9 axial; N20 on C9 equatorial; S15 on C14 axial; C18 on C14 equatorial, 0.00
2: C5-C6-C7-S8 128°; C6-C7-S8-C9 -90°; C7-S8-C9-C10 -88°; S8 on C9 axial; N20 on C9 equatorial; S15 on C14 axial; C18 on C14 equatorial, 0.59
3: C5-C6-C7-S8 -102°; C6-C7-S8-C9 -155°; C7-S8-C9-C10 -66°; S8 on C9 axial; N20 on C9 equatorial; S15 on C14 axial; C18 on C14 equatorial, 0.93
4: C5-C6-C7-S8 -69°; C6-C7-S8-C9 -99°; C7-S8-C9-C10 -84°; S8 on C9 axial; N20 on C9 equatorial; S15 on C14 axial; C18 on C14 equatorial, 1.07

O=[N+]([O-])[C@](CC(F)F)(c1ncncn1)[C@@H]1CCCNOC1:

1: O1-N2-C4-C5 -32°; N2-C4-C5-C6 -169°; C4-C5-C6-F7 176°; N2-C4-C9-N10 -130°; N2-C4-C15-C16 53°, 0.00
2: O1-N2-C4-C5 -79°; N2-C4-C5-C6 -53°; C4-C5-C6-F7 80°; N2-C4-C9-N10 -57°; N2-C4-C15-C16 167°, 0.97
3: O1-N2-C4-C5 -34°; N2-C4-C5-C6 179°; C4-C5-C6-F7 68°; N2-C4-C9-N10 -129°; N2-C4-C15-C16 51°, 1.64
4: O1-N2-C4-C5 -107°; N2-C4-C5-C6 -53°; C4-C5-C6-F7 -156°; N2-C4-C9-N10 -52°; N2-C4-C15-C16 -76°, 2.88
5: O1-N2-C4-C5 97°; N2-C4-C5-C6 -52°; C4-C5-C6-F7 -162°; N2-C4-C9-N10 -56°; N2-C4-C15-C16 173°, 3.02

COC(=O)[C@](N)(O)C[C@@H]1CO1:

1: C1-O2-C3-O4 -2°; O2-C3-C5-N6 -88°; C3-C5-N6-H15 -71°; C3-C5-O7-H17 30°; C3-C5-C8-C9 171°; hydrogen bond N6-H···O11 2.20 Å; hydrogen bond O7-H···O4 2.13 Å, 0.00
2: C1-O2-C3-O4 7°; O2-C3-C5-N6 -31°; C3-C5-N6-H15 -173°; C3-C5-O7-H17 -27°; C3-C5-C8-C9 -57°; hydrogen bond O7-H···O4 2.09 Å, 0.96
3: C1-O2-C3-O4 -1°; O2-C3-C5-N6 -70°; C3-C5-N6-H15 66°; C3-C5-O7-H17 33°; C3-C5-C8-C9 176°, 1.59
4: C1-O2-C3-O4 -1°; O2-C3-C5-N6 -67°; C3-C5-N6-H15 70°; C3-C5-O7-H17 28°; C3-C5-C8-C9 58°; hydrogen bond O7-H···O4 2.18 Å, 1.86
5: C1-O2-C3-O4 0°; O2-C3-C5-N6 124°; C3-C5-N6-H15 42°; C3-C5-O7-H17 74°; C3-C5-C8-C9 180°; hydrogen bond N6-H···O11 2.25 Å, 1.88

N#C[C@H](N)Cc1ccc(Cl)cc1:

1: C2-C3-N4-H14 59°; C2-C3-C5-C6 67°; C3-C5-C6-C7 -86°, 0.00
2: C2-C3-N4-H14 -58°; C2-C3-C5-C6 -62°; C3-C5-C6-C7 -87°, 0.91
3: C2-C3-N4-H14 176°; C2-C3-C5-C6 -177°; C3-C5-C6-C7 81°, 1.58
4: C2-C3-N4-H14 -52°; C2-C3-C5-C6 -165°; C3-C5-C6-C7 -83°, 1.78
5: C2-C3-N4-H14 -68°; C2-C3-C5-C6 68°; C3-C5-C6-C7 -82°, 2.14

CC(C)(C)C/N=C/CC(=O)O:

1: C1-C2-C5-N6 179°; C2-C5-N6-C7 120°; N6-C7-C8-C9 4°; C7-C8-C9-O10 176°; C8-C9-O11-H26 2°; hydrogen bond O11-H···N6 1.72 Å, 0.00
2: C1-C2-C5-N6 59°; C2-C5-N6-C7 -122°; N6-C7-C8-C9 -125°; C7-C8-C9-O10 -5°; C8-C9-O11-H26 180°, 1.59
3: C1-C2-C5-N6 61°; C2-C5-N6-C7 -179°; N6-C7-C8-C9 0°; C7-C8-C9-O10 180°; C8-C9-O11-H26 0°; hydrogen bond O11-H···N6 1.71 Å, 1.72
4: C1-C2-C5-N6 60°; C2-C5-N6-C7 124°; N6-C7-C8-C9 -127°; C7-C8-C9-O10 -6°; C8-C9-O11-H26 180°, 1.75